Reaction enthalpies from bond strengths (calculated, gas phase, 298.15 K, bond dissociation enthalpies in kcal/mol, machine-learned potential, ±0.5 kcal/mol)

COC(N)NC(=O)c1ccccc1 + hydrogen chloride (Cl) → COC(N)NC(=O)c1ccccc1Cl + hydrogen ([H][H]): ΔH 17.5 kcal/mol
  broken: C-H in COC(N)NC(=O)c1ccccc1 111.1, Cl-H in hydrogen chloride (Cl) 103.0
  formed: C-Cl in COC(N)NC(=O)c1ccccc1Cl 92.5, H-H in hydrogen ([H][H]) 104.1

C=C(Cl)C=CC(N)=O + ammonia (N) → NCl + C=CC=CC(N)=O: ΔH 30.7 kcal/mol
  broken: Cl-C in C=C(Cl)C=CC(N)=O 83.6, N-H in ammonia (N) 107.2
  formed: Cl-N in NCl 61.3, C-H in C=CC=CC(N)=O 98.8

CC(=O)OC(C)(C)Cc1ccccc1 + chloromethane (CCl) → COC(C)(C)Cc1ccccc1 + acetyl chloride (CC(=O)Cl): ΔH 16.3 kcal/mol
  broken: O-C in CC(=O)OC(C)(C)Cc1ccccc1 99.2, C-Cl in chloromethane (CCl) 83.6
  formed: O-C in COC(C)(C)Cc1ccccc1 82.3, C-Cl in acetyl chloride (CC(=O)Cl) 84.2

C=CCC(O)C=COC + ammonia (N) → CON + C=CCC(O)C=C: ΔH 41.4 kcal/mol
  broken: O-C in C=CCC(O)C=COC 101.3, N-H in ammonia (N) 107.2
  formed: O-N in CON 55.3, C-H in C=CCC(O)C=C 111.8